Distorted molecules: calculated forces (kcal/mol/Å, ±0.2) and positions (Å); atoms in the order of the SMILES, hydrogens last

**C#C/C(CN(C)C)=N/O**

Energy above the relaxed shape: 29.2 kcal/mol

atom  Fx (kcal/mol/Å)  Fy (kcal/mol/Å)  Fz (kcal/mol/Å)  x (Å)   y (Å)   z (Å)
C1    -0.2             2.3              0.0              -0.313  3.370   1.569
C2    2.6              -3.2             -0.5             -0.247  2.167   1.509
C3    1.0              -21.3            -5.1             -0.210  0.747   1.344
C4    -6.9             5.3              2.1              -0.753  0.176   0.053
N5    2.2              -1.8             20.2             0.082   -0.903  -0.468
C6    -1.2             -5.5             -0.2             -0.584  -1.560  -1.582
C7    4.1              -0.5             0.6              1.391   -0.403  -0.869
N8    6.9              67.4             51.4             0.240   0.061   2.341
O9    -16.7            -34.0            -144.8           0.294   -1.245  2.464
H10   -0.2             -0.6             0.0              -0.359  4.428   1.656
H11   0.0              -1.2             -0.9             -0.872  0.987   -0.678
H12   -0.1             -0.6             -1.8             -1.744  -0.236  0.258
H13   -0.2             0.1              0.0              0.041   -2.373  -1.947
H14   0.4              0.3              -0.1             -1.534  -1.974  -1.250
H15   1.0              0.7              2.1              -0.773  -0.865  -2.411
H16   -0.2             0.0              0.0              1.997   -1.232  -1.227
H17   -1.3             -0.8             0.7              1.310   0.347   -1.667
H18   -0.5             0.1              -0.2             1.892   0.048   -0.014
H19   9.3              -6.8             76.5             0.171   -1.485  1.209

**N#CCC(=O)C[C@@H](O)C1CCC1**

Energy above the relaxed shape: 54.4 kcal/mol

atom  Fx (kcal/mol/Å)  Fy (kcal/mol/Å)  Fz (kcal/mol/Å)  x (Å)   y (Å)   z (Å)
N1    -95.3            277.7            354.6            0.918   -1.005  4.288
C2    101.2            -298.9           -374.0           1.139   -1.628  3.486
C3    -34.2            7.3              -4.5             1.372   -2.540  2.322
C4    2.5              -42.5            12.3             1.408   -1.786  0.960
O5    -7.8             13.8             10.4             2.063   -2.281  0.057
C6    46.5             85.6             -37.5            0.515   -0.635  0.827
C7    -48.4            31.2             52.4             0.617   -0.021  -0.654
O8    42.8             -68.9            -25.5            0.084   -0.904  -1.546
C9    -51.0            9.4              67.3             -0.193  1.268   -0.761
C10   24.6             -9.3             14.5             -0.508  1.945   -2.124
C11   63.1             22.5             36.9             -1.984  2.184   -1.651
C12   91.3             63.4             -18.8            -1.887  1.072   -0.582
H13   32.1             21.1             5.7              0.458   -3.235  2.233
H14   1.5              -2.0             7.5              2.275   -3.129  2.386
H15   -10.0            -27.0            -8.4             0.905   0.211   1.485
H16   -23.5            -11.2            6.2              -0.494  -0.788  1.107
H17   36.8             -4.4             -5.5             1.609   0.272   -0.863
H18   -40.9            25.2             -10.7            0.794   -1.630  -1.530
H19   -8.3             -18.2            -42.5            0.121   1.958   0.128
H20   -11.4            23.7             3.9              -0.353  1.112   -2.857
H21   -19.9            -19.9            -2.9             0.155   2.829   -2.340
H22   -6.4             -18.6            -5.7             -2.003  3.205   -1.202
H23   -47.1            -3.4             -41.1            -2.694  2.085   -2.377
H24   -16.8            0.0              21.5             -2.220  1.267   0.398
H25   -21.5            -56.5            -16.1            -2.082  0.160   -0.996

**C=NOC(=O)CCO**

Energy above the relaxed shape: 8.3 kcal/mol

atom  Fx (kcal/mol/Å)  Fy (kcal/mol/Å)  Fz (kcal/mol/Å)  x (Å)   y (Å)   z (Å)
C1    0.2              0.5              0.2              -0.635  2.905   1.346
N2    0.2              -0.6             -0.2             -0.578  1.698   0.955
O3    -0.2             0.5              0.0              0.553   1.538   0.124
C4    -0.3             -0.9             0.6              0.714   0.266   -0.350
O5    0.5              0.0              -0.2             1.653   0.078   -1.074
C6    -3.1             1.3              -0.8             -0.275  -0.789  0.058
C7    -124.9           34.9             -44.0            0.122   -2.140  -0.511
O8    -0.9             0.8              -3.9             0.095   -2.159  -1.922
H9    0.1              -0.1             0.0              -1.464  3.155   1.990
H10   -0.2             0.1              -0.1             0.100   3.647   1.056
H11   0.2              0.4              0.6              -1.263  -0.496  -0.299
H12   -0.1             0.2              0.2              -0.337  -0.818  1.146
H13   -2.4             0.8              -0.6             -0.592  -2.889  -0.177
H14   131.0            -37.2            48.3             0.990   -2.388  -0.180
H15   0.0              -0.6             0.0              0.800   -1.572  -2.211

**CC(=S)C#N**

Energy above the relaxed shape: 20.9 kcal/mol

atom  Fx (kcal/mol/Å)  Fy (kcal/mol/Å)  Fz (kcal/mol/Å)  x (Å)   y (Å)   z (Å)
C1    -19.1            -2.2             -36.5            0.332   -0.419  0.827
C2    125.5            107.9            211.4            -0.080  0.531   -0.364
S3    -17.2            -43.6            -18.2            0.340   2.178   -0.146
C4    -81.8            -60.8            -141.2           -0.675  0.070   -1.384
N5    -7.2             -6.7             -11.9            -1.219  -0.382  -2.303
H6    0.8              -2.0             2.5              0.968   -1.195  0.401
H7    1.4              -1.7             2.2              -0.583  -0.904  1.170
H8    -2.4             9.1              -8.3             0.835   0.060   1.661

**O=C(O)C[C@@H](O)/C=C\C(=O)C(F)F**

Energy above the relaxed shape: 9.9 kcal/mol

atom  Fx (kcal/mol/Å)  Fy (kcal/mol/Å)  Fz (kcal/mol/Å)  x (Å)   y (Å)   z (Å)
O1    11.8             3.0              6.5              0.248   -3.109  -1.451
C2    -3.9             7.4              -6.4             1.124   -2.461  -0.917
O3    -14.7            10.1             14.2             2.436   -2.631  -1.203
C4    8.1              -9.0             -13.1            0.883   -1.346  0.081
C5    18.1             -15.6            69.6             -0.601  -1.025  0.200
O6    9.5              18.9             -14.6            -1.312  -2.180  0.702
C7    -9.6             -27.6            -24.6            -0.779  0.050   1.259
C8    -2.1             18.9             35.5             -0.675  1.352   1.044
C9    -52.3            76.1             109.4            -0.281  1.977   -0.214
O10   53.5             -68.6            -121.3           0.137   1.434   -1.133
C11   -24.6            -7.2             -45.6            -0.453  3.512   -0.225
F12   -6.0             -4.4             6.6              -1.735  3.847   0.072
F13   27.0             16.4             31.4             0.325   4.068   0.664
H14   3.0              -12.3            -11.4            2.467   -3.349  -1.828
H15   1.2              -1.8             7.0              1.269   -1.682  1.035
H16   -4.7             -1.2             0.0              1.485   -0.487  -0.224
H17   -19.8            11.0             -43.6            -0.969  -0.694  -0.708
H18   -3.5             -6.6             1.0              -1.198  -2.817  -0.011
H19   1.8              0.5              7.2              -1.118  -0.339  2.203
H20   1.6              -2.4             -12.1            -0.874  2.010   1.900
H21   5.6              -5.9             4.2              -0.263  3.932   -1.222

**C=C[C@@H](F)N/C=C/CCO**

Energy above the relaxed shape: 29.0 kcal/mol

atom  Fx (kcal/mol/Å)  Fy (kcal/mol/Å)  Fz (kcal/mol/Å)  x (Å)   y (Å)   z (Å)
C1    19.7             29.2             -48.4            1.534   -4.165  0.498
C2    10.2             -6.7             46.3             0.516   -3.300  0.543
C3    -66.9            53.4             -3.3             0.562   -1.982  -0.084
F4    24.4             -1.3             12.1             -0.552  -2.005  -1.066
N5    125.4            -50.3            -121.5           0.245   -0.805  0.800
C6    26.0             -5.5             -39.7            0.353   0.446   0.223
C7    -6.7             3.5              1.1              -0.277  1.507   0.689
C8    110.4            -13.4            22.1             -0.213  2.867   0.078
C9    -128.2           -15.2            -30.3            -1.314  3.241   -0.709
O10   11.8             64.4             -3.0             -1.603  2.361   -1.838
H11   -27.0            -7.1             27.9             2.399   -3.983  -0.221
H12   1.8              -20.4            11.0             1.500   -5.070  1.035
H13   2.0              2.0              -14.1            -0.273  -3.481  1.286
H14   8.6              7.9              -0.4             1.435   -1.831  -0.690
H15   -85.4            -16.4            82.5             -0.378  -1.012  1.444
H16   -23.2            -6.2             34.1             1.033   0.516   -0.696
H17   -11.3            14.8             8.2              -0.892  1.258   1.536
H18   -19.7            -6.9             16.9             0.713   2.923   -0.586
H19   -6.6             1.5              0.7              0.002   3.613   0.848
H20   8.1              18.8             -6.3             -1.275  4.210   -1.141
H21   23.7             4.1              -16.0            -2.259  3.226   -0.058
H22   2.6              -50.4            19.9             -1.565  1.490   -1.540

**O=C(O)[C@@H]1C[C@@H]1/C=C\[SiH3]**

Energy above the relaxed shape: 18.8 kcal/mol

atom  Fx (kcal/mol/Å)  Fy (kcal/mol/Å)  Fz (kcal/mol/Å)  x (Å)   y (Å)   z (Å)
O1    -19.9            -19.9            -15.7            1.406   -0.065  2.497
C2    91.4             29.5             53.8             0.512   0.697   2.179
O3    -62.2            12.5             -32.0            0.694   1.986   2.568
C4    -83.2            10.0             -37.8            -0.690  0.491   1.498
C5    -22.2            49.9             -32.8            -1.192  -0.944  1.402
C6    74.1             -47.4            39.5             -0.717  -0.237  0.138
C7    -29.3            6.6              85.5             0.598   -0.737  -0.456
C8    -26.5            41.6             -110.3           0.959   -0.717  -1.688
Si9   0.5              -25.3            36.1             -0.034  0.068   -3.198
H10   41.9             -2.8             22.9             1.485   2.019   3.049
H11   30.7             -36.9            3.2              -1.446  1.355   1.545
H12   -9.1             -3.1             2.1              -2.246  -1.065  1.521
H13   23.1             -23.9            11.0             -0.576  -1.662  1.835
H14   -40.3            17.8             -27.9            -1.369  0.125   -0.564
H15   -4.3             -1.1             7.9              1.323   -1.115  0.255
H16   26.0             -15.7            2.7              1.926   -0.988  -2.006
H17   4.1              0.5              -5.2             -1.475  0.099   -2.816
H18   0.5              4.1              -0.3             0.145   -0.818  -4.368
H19   4.9              3.8              -2.7             0.373   1.443   -3.477

**CC(=O)O/C=C/C=N\N(C)C**

Energy above the relaxed shape: 11.9 kcal/mol

atom  Fx (kcal/mol/Å)  Fy (kcal/mol/Å)  Fz (kcal/mol/Å)  x (Å)   y (Å)   z (Å)
C1    -27.6            -27.4            -46.1            -1.723  -4.391  0.118
C2    57.5             -4.0             1.8              -0.567  -3.653  -0.368
O3    -17.6            9.1              -0.3             0.385   -4.129  -0.948
O4    -14.0            7.1              2.7              -0.584  -2.370  0.073
C5    9.4              -9.9             -11.5            0.460   -1.538  -0.230
C6    32.7             9.4              -16.6            0.404   -0.257  0.129
C7    -59.4            -90.0            13.6             1.573   0.628   -0.214
N8    6.1              105.3            7.1              1.627   1.836   -0.016
N9    -15.7            -0.8             -4.0             0.436   2.486   0.459
C10   29.0             -38.7            -6.2             0.799   3.798   1.007
C11   47.6             -42.0            -45.7            -0.502  2.723   -0.652
H12   1.1              0.8              33.6             -1.739  -4.458  1.163
H13   -4.4             0.8              4.0              -2.623  -3.887  -0.224
H14   0.9              14.6             8.9              -1.709  -5.404  -0.331
H15   -10.3            8.5              8.2              1.278   -2.019  -0.788
H16   -7.9             2.3              4.5              -0.416  0.165   0.666
H17   23.6             -9.0             -9.7             2.428   0.135   -0.586
H18   -31.3            15.5             9.8              -0.057  4.242   1.413
H19   9.7              10.4             0.3              1.462   3.567   1.831
H20   5.5              3.9              0.6              1.250   4.432   0.247
H21   11.0             30.0             13.0             -0.820  1.733   -1.120
H22   -18.7            -15.4            17.4             0.026   3.349   -1.450
H23   -27.0            19.5             14.6             -1.362  3.205   -0.306